# Computed vibrations of Cc1sccc1/C=N\O, C6H7NOS (isolated molecules, harmonic)

Frequencies (harmonic, cm-1): 42, 88, 157, 196, 234, 254, 358, 419, 486, 489, 528, 596, 660, 705, 734, 827, 848, 898, 910, 920, 945, 1049, 1062, 1137, 1198, 1274, 1355, 1387, 1419, 1422, 1479, 1494, 1503, 1562, 1691, 3042, 3109, 3130, 3181, 3252, 3279, 3844
Zero-point energy: 3.296 eV
Entropy at 298.15 K (vibrations below 60 cm^-1 counted as 60): 390.7 J/(mol K)
Rotational constants (GHz): 2.658, 1.007, 0.734